**Binding of pairs of molecules (calculated, gas phase, best geometry found, against the relaxed molecules far apart, from a machine-learned potential, ±0.004 eV)**

| pair | interaction energy (eV) |
| --- | --- |
| CC[C@@H](Cl)SC with OC=O | -0.300 |
| fluorobenzene, Fc1ccccc1 with hydrazine, NN | -0.171 |
| C1=CC1C1CC1 with formaldehyde, C=O | -0.142 |
| NC/C=C/C[SiH3] with methanethiol, CS | -0.209 |
| OC1CCCC1 with pyridine, c1ccncc1 | -0.328 |
| CC(C)(C)CO with ethanol, CCO | -0.290 |
| hydronium, [OH3+] with bromine, BrBr | -0.650 |
| COC(C)=C=O with acetylene, C#C | -0.128 |

20
CC[C@@H](Cl)SC and OC=O, interaction energy -0.300 eV
C 1.22 -0.54 -2.31
C 0.51 -0.39 -0.97
C -1.00 -0.34 -1.12
Cl -1.61 -1.90 -1.78
S -1.89 0.10 0.38
C -1.29 -1.15 1.53
H 2.30 -0.54 -2.17
H 0.95 -1.47 -2.80
H 0.97 0.29 -2.98
H 0.83 0.53 -0.48
H 0.78 -1.21 -0.31
H -1.29 0.42 -1.84
H -1.41 -2.13 1.08
H -1.92 -1.08 2.41
H -0.26 -0.96 1.81
O -0.09 2.58 1.50
C 0.98 2.11 2.12
O 1.26 0.94 2.23
H -0.62 1.83 1.16
H 1.59 2.92 2.52

18
Fc1ccccc1 and NN, interaction energy -0.171 eV
F 0.77 -0.98 1.38
C -0.31 -0.73 0.61
C -0.12 -0.36 -0.71
C -1.25 -0.11 -1.48
C -2.52 -0.24 -0.94
C -2.68 -0.62 0.39
C -1.56 -0.87 1.18
H 0.88 -0.27 -1.10
H -1.13 0.18 -2.51
H -3.39 -0.04 -1.55
H -3.66 -0.71 0.82
H -1.65 -1.17 2.22
N 3.04 0.48 -0.20
N 2.53 1.70 0.36
H 4.03 0.61 -0.36
H 2.92 -0.30 0.44
H 1.55 1.76 0.09
H 2.55 1.66 1.37

18
C1=CC1C1CC1 and C=O, interaction energy -0.142 eV
C 1.48 1.28 0.79
C 0.59 2.16 1.11
C 0.08 0.76 0.93
C -0.74 0.38 -0.26
C -1.27 -1.02 -0.37
C -2.21 0.11 -0.08
H 2.49 1.02 0.51
H 0.33 3.18 1.31
H -0.18 0.19 1.83
H -0.45 0.86 -1.18
H -1.32 -1.48 -1.35
H -1.05 -1.70 0.44
H -2.60 0.19 0.93
H -2.89 0.42 -0.86
C 1.93 -1.60 -0.93
O 2.82 -0.86 -1.28
H 1.39 -2.23 -1.66
H 1.61 -1.67 0.12